Bond lengths and angles (calculated, isolated molecules, atoms numbered as in the SMILES, hydrogens last):

**COC[C@@H]1CC[C@H](c2ccc([N+](=O)[O-])cc2)C1**

{"bond": "C1-O2", "length_angstrom": 1.409}
{"bond": "O2-C3", "length_angstrom": 1.413}
{"bond": "C3-C4", "length_angstrom": 1.516}
{"bond": "C4-C5", "length_angstrom": 1.543}
{"bond": "C5-C6", "length_angstrom": 1.525}
{"bond": "C6-C7", "length_angstrom": 1.534}
{"bond": "C7-C8", "length_angstrom": 1.503}
{"bond": "C8:C9", "length_angstrom": 1.400}
{"bond": "C9:C10", "length_angstrom": 1.386}
{"bond": "C10:C11", "length_angstrom": 1.388}
{"bond": "C11-N12", "length_angstrom": 1.466}
{"bond": "N12=O13", "length_angstrom": 1.223}
{"bond": "N12-O14", "length_angstrom": 1.223}
{"bond": "C11:C15", "length_angstrom": 1.384}
{"bond": "C15:C16", "length_angstrom": 1.390}
{"bond": "C7-C17", "length_angstrom": 1.541}
{"bond": "C17-C4", "length_angstrom": 1.547}
{"bond": "C16:C8", "length_angstrom": 1.394}

{"angle": "C1-O2-C3", "value_degrees": 111.6}
{"angle": "O2-C3-C4", "value_degrees": 109.3}
{"angle": "C3-C4-C5", "value_degrees": 112.4}
{"angle": "C3-C4-C17", "value_degrees": 111.7}
{"angle": "C5-C4-C17", "value_degrees": 105.4}
{"angle": "C4-C5-C6", "value_degrees": 104.8}
{"angle": "C5-C6-C7", "value_degrees": 103.0}
{"angle": "C6-C7-C8", "value_degrees": 114.3}
{"angle": "C6-C7-C17", "value_degrees": 103.3}
{"angle": "C8-C7-C17", "value_degrees": 114.2}
{"angle": "C7-C8-C9", "value_degrees": 120.5}
{"angle": "C7-C8-C16", "value_degrees": 120.9}
{"angle": "C9-C8-C16", "value_degrees": 118.6}
{"angle": "C8-C9-C10", "value_degrees": 121.1}

**C[C@@H]1CCS[C@@]1(C)C(C)(C)C**

{"bond": "C1-C2", "length_angstrom": 1.526}
{"bond": "C2-C3", "length_angstrom": 1.527}
{"bond": "C3-C4", "length_angstrom": 1.515}
{"bond": "C4-S5", "length_angstrom": 1.807}
{"bond": "S5-C6", "length_angstrom": 1.857}
{"bond": "C6-C7", "length_angstrom": 1.530}
{"bond": "C6-C8", "length_angstrom": 1.567}
{"bond": "C8-C9", "length_angstrom": 1.531}
{"bond": "C8-C10", "length_angstrom": 1.532}
{"bond": "C8-C11", "length_angstrom": 1.533}
{"bond": "C6-C2", "length_angstrom": 1.561}

{"angle": "C1-C2-C3", "value_degrees": 110.7}
{"angle": "C1-C2-C6", "value_degrees": 115.3}
{"angle": "C3-C2-C6", "value_degrees": 108.7}
{"angle": "C2-C3-C4", "value_degrees": 106.6}
{"angle": "C3-C4-S5", "value_degrees": 103.9}
{"angle": "C4-S5-C6", "value_degrees": 94.4}
{"angle": "S5-C6-C7", "value_degrees": 105.3}
{"angle": "S5-C6-C8", "value_degrees": 109.9}
{"angle": "S5-C6-C2", "value_degrees": 105.4}
{"angle": "C7-C6-C8", "value_degrees": 111.9}
{"angle": "C7-C6-C2", "value_degrees": 111.5}
{"angle": "C8-C6-C2", "value_degrees": 112.4}
{"angle": "C6-C8-C9", "value_degrees": 110.3}
{"angle": "C6-C8-C10", "value_degrees": 112.1}

**C[C@@H]1CCS[C@]1(C)C(C)(C)C**

{"bond": "C1-C2", "length_angstrom": 1.524}
{"bond": "C2-C3", "length_angstrom": 1.524}
{"bond": "C3-C4", "length_angstrom": 1.519}
{"bond": "C4-S5", "length_angstrom": 1.818}
{"bond": "S5-C6", "length_angstrom": 1.858}
{"bond": "C6-C7", "length_angstrom": 1.533}
{"bond": "C6-C8", "length_angstrom": 1.573}
{"bond": "C8-C9", "length_angstrom": 1.536}
{"bond": "C8-C10", "length_angstrom": 1.530}
{"bond": "C8-C11", "length_angstrom": 1.536}
{"bond": "C6-C2", "length_angstrom": 1.559}

{"angle": "C1-C2-C3", "value_degrees": 112.9}
{"angle": "C1-C2-C6", "value_degrees": 118.1}
{"angle": "C3-C2-C6", "value_degrees": 109.7}
{"angle": "C2-C3-C4", "value_degrees": 105.9}
{"angle": "C3-C4-S5", "value_degrees": 105.8}
{"angle": "C4-S5-C6", "value_degrees": 96.5}
{"angle": "S5-C6-C7", "value_degrees": 108.1}
{"angle": "S5-C6-C8", "value_degrees": 108.9}
{"angle": "S5-C6-C2", "value_degrees": 102.4}
{"angle": "C7-C6-C8", "value_degrees": 110.6}
{"angle": "C7-C6-C2", "value_degrees": 107.5}
{"angle": "C8-C6-C2", "value_degrees": 118.7}
{"angle": "C6-C8-C9", "value_degrees": 112.3}
{"angle": "C6-C8-C10", "value_degrees": 112.6}